Geometry and vibrations, calculated (gas phase, Å, at the energy minimum)

C#C[C@@H]1[C@@H](C)[C@@H](NC(C)=O)C[C@@H](C=C)C[C@@]1(OC(F)(F)F)[N+](=O)[O-], C15H19F3N2O4:

Harmonic vibrations (cm^-1): 32, 34, 46, 52, 59, 64, 74, 79, 88, 110, 116, 132, 144, 173, 182, 198, 216, 230, 249, 266, 276, 299, 314, 333, 337, 358, 393, 404, 416, 446, 462, 474, 497, 514, 541, 568, 571, 591, 621, 633, 638, 655, 658, 671, 674, 710, 756, 764, 816, 847, 859, 898, 911, 933, 944, 959, 974, 992, 1015, 1024, 1029, 1036, 1056, 1060, 1071, 1106, 1122, 1135, 1166, 1181, 1183, 1200, 1207, 1246, 1252, 1270, 1277, 1302, 1304, 1315, 1333, 1341, 1355, 1358, 1372, 1374, 1378, 1397, 1404, 1411, 1423, 1431, 1460, 1479, 1495, 1496, 1500, 1508, 1510, 1545, 1632, 1693, 1749, 2180, 3012, 3050, 3051, 3053, 3057, 3071, 3080, 3081, 3096, 3128, 3129, 3141, 3142, 3143, 3148, 3159, 3244, 3460, 3640
Zero-point energy: 9.145 eV
Entropy at 298.15 K (vibrations below 60 cm^-1 counted as 60): 692.0 J/(mol K)
Rotational constants (GHz): 0.336, 0.177, 0.151

43
C#C[C@@H]1[C@@H](C)[C@@H](NC(C)=O)C[C@@H](C=C)C[C@@]1(OC(F)(F)F)[N+](=O)[O-]
C -0.76 1.77 0.44
C 1.66 1.02 -0.27
H -0.78 -2.12 1.49
H -1.08 -2.09 -2.30
C 2.40 -1.25 -0.85
H 1.20 -0.78 0.76
H 0.17 -2.84 -1.31
C 0.77 1.91 0.59
F 2.22 2.69 -3.26
F 0.51 3.15 -2.04
H -2.40 3.89 2.71
C -1.27 0.44 0.97
H -0.68 0.17 1.86
H 4.17 -2.40 -1.67
C -1.25 -0.71 -0.04
O 1.80 1.38 -1.61
O 4.01 1.46 -0.30
C -0.09 -1.95 -1.89
C -2.05 2.96 2.28
C 1.29 -0.48 -0.28
H -2.04 -5.01 0.63
H 1.01 1.66 1.63
N -1.37 -1.96 0.69
H -1.03 1.87 -0.62
H -2.15 -0.66 -0.65
C -1.35 2.97 1.14
O 3.13 0.71 1.54
H -1.55 -4.09 2.06
H -1.12 3.92 0.68
C -2.27 -4.15 1.24
N 3.08 1.08 0.38
H 0.63 -1.87 -2.70
H 1.07 2.94 0.44
C -2.28 -2.92 0.36
C 3.34 -1.86 -1.28
H -2.30 0.54 1.32
C -0.06 -0.70 -1.02
C 1.76 2.67 -2.03
H -2.30 2.05 2.80
O -3.05 -2.80 -0.57
H -3.27 -4.28 1.65
F 2.49 3.50 -1.29
H -0.21 0.15 -1.68

C#C[C@@H]1[C@@H](C)[C@H](NC(C)=O)C[C@@H](C=C)C[C@@]1(OC(F)(F)F)[N+](=O)[O-], C15H19F3N2O4:

Harmonic vibrations (cm^-1): 29, 38, 48, 54, 58, 62, 66, 70, 81, 104, 122, 128, 150, 162, 178, 190, 212, 246, 258, 265, 286, 293, 310, 330, 349, 360, 380, 391, 404, 405, 422, 466, 488, 509, 522, 558, 583, 613, 619, 639, 641, 659, 668, 674, 689, 710, 756, 767, 816, 848, 869, 901, 916, 924, 942, 956, 963, 978, 1007, 1017, 1022, 1025, 1060, 1070, 1084, 1108, 1137, 1160, 1165, 1173, 1184, 1194, 1203, 1242, 1249, 1262, 1285, 1292, 1295, 1309, 1322, 1331, 1342, 1358, 1371, 1378, 1383, 1396, 1403, 1410, 1416, 1421, 1464, 1478, 1494, 1500, 1504, 1508, 1514, 1540, 1634, 1694, 1744, 2180, 3032, 3036, 3046, 3056, 3057, 3061, 3074, 3078, 3098, 3120, 3129, 3134, 3136, 3145, 3146, 3154, 3239, 3461, 3643
Zero-point energy: 9.131 eV
Entropy at 298.15 K (vibrations below 60 cm^-1 counted as 60): 696.6 J/(mol K)
Rotational constants (GHz): 0.336, 0.183, 0.157

43
C#C[C@@H]1[C@@H](C)[C@H](NC(C)=O)C[C@@H](C=C)C[C@@]1(OC(F)(F)F)[N+](=O)[O-]
H -2.48 3.15 -3.80
C 4.60 -0.28 0.96
O 3.30 1.39 2.08
H 4.58 -0.82 0.02
C 3.37 0.56 1.18
C -0.57 -1.76 2.46
C -1.89 -2.07 -1.86
C -0.43 -0.90 1.25
C 1.13 2.05 -1.81
N -3.44 0.48 -0.79
O -4.09 0.08 -1.72
C 0.40 1.05 -0.92
H -1.09 -1.32 3.31
C -1.96 0.04 -0.66
H 0.82 1.96 -2.85
F -1.80 -2.41 -3.13
C 1.07 1.04 0.47
C -1.62 2.06 -2.01
C -2.08 2.64 -2.96
H 0.17 -1.44 0.52
H 0.50 0.06 -1.36
F -0.97 -2.76 -1.19
C 0.25 0.43 1.60
N 2.33 0.34 0.33
H 2.20 1.88 -1.75
H 1.31 2.06 0.75
C -0.10 -3.01 2.55
H -2.38 -1.61 0.63
C -1.84 -0.66 0.69
H 2.43 -0.38 -0.37
C -1.13 1.34 -0.83
H 0.93 3.07 -1.48
H -0.50 1.15 1.95
O -3.82 1.25 0.08
O -1.66 -0.73 -1.79
H 5.47 0.36 1.00
H 0.41 -3.47 1.72
H -0.22 -3.59 3.45
H -2.39 -0.03 1.39
H -1.34 1.96 0.04
H 4.67 -1.00 1.78
F -3.07 -2.44 -1.40
H 0.94 0.29 2.44

C#C[C@@H]1[C@H](C)[C@@]2(NN)N[C@](O)([C@H](O)C(C)C)C[C@]12N(C)C, C15H28N4O2:

Harmonic vibrations (cm^-1): 37, 57, 80, 98, 107, 123, 132, 158, 177, 192, 202, 208, 226, 231, 233, 260, 276, 278, 296, 299, 312, 328, 341, 348, 359, 362, 377, 394, 399, 413, 425, 448, 456, 496, 512, 521, 539, 562, 594, 615, 638, 648, 678, 697, 710, 735, 778, 786, 814, 851, 857, 879, 889, 932, 942, 948, 973, 980, 997, 1005, 1028, 1053, 1065, 1072, 1077, 1084, 1106, 1124, 1132, 1143, 1150, 1163, 1169, 1177, 1184, 1189, 1194, 1200, 1215, 1245, 1251, 1270, 1275, 1292, 1299, 1315, 1321, 1341, 1349, 1374, 1388, 1393, 1404, 1411, 1416, 1429, 1440, 1465, 1485, 1487, 1491, 1491, 1497, 1500, 1511, 1513, 1514, 1521, 1531, 1532, 1562, 1662, 2165, 2964, 2974, 3003, 3021, 3036, 3040, 3040, 3064, 3070, 3074, 3086, 3091, 3104, 3112, 3113, 3128, 3138, 3144, 3149, 3163, 3176, 3464, 3477, 3538, 3559, 3574, 3587, 3852
Zero-point energy: 11.754 eV
Entropy at 298.15 K (vibrations below 60 cm^-1 counted as 60): 627.9 J/(mol K)
Rotational constants (GHz): 0.473, 0.257, 0.216

49
C#C[C@@H]1[C@H](C)[C@@]2(NN)N[C@](O)([C@H](O)C(C)C)C[C@]12N(C)C
H 0.59 -1.98 4.53
O -1.29 -2.37 0.38
C -0.38 -2.08 2.61
H 2.34 -0.21 0.63
N -1.93 -1.06 -2.21
H 1.92 3.55 -0.01
C -0.08 -2.17 1.11
H -1.73 -3.13 0.77
H -2.14 -3.40 2.62
H 1.41 -1.03 3.28
H 0.49 0.81 1.83
H -2.83 -0.83 -2.61
C 2.07 2.61 0.55
O 1.94 -1.03 0.97
H -1.08 0.39 1.13
H -0.95 0.53 -4.29
N 1.79 1.42 -0.24
H 0.24 -1.81 -1.37
N 0.63 -0.95 -1.00
C 0.87 -1.95 3.48
H 0.90 1.45 -2.87
H 0.60 -3.01 0.93
C -1.63 2.84 -1.02
H -2.02 -1.94 -1.72
C 0.31 1.23 -0.35
C -2.71 3.33 -0.78
H -1.02 -1.21 2.77
H 1.56 -2.77 3.29
H -3.67 3.73 -0.58
H -1.28 -3.32 4.14
H 0.38 3.21 -1.36
H -0.94 2.29 -4.18
C -0.01 0.46 0.93
H -1.81 -0.43 -0.34
H -2.12 1.36 -3.25
H -0.59 -4.24 2.81
C -0.29 2.35 -1.28
C -0.10 1.32 -2.48
C 0.62 -0.94 0.50
C -1.14 -3.33 3.06
H 1.43 2.64 1.43
N -1.61 -0.04 -1.25
H 3.69 1.42 -1.03
C -1.09 1.37 -3.62
C 2.66 1.40 -1.40
H 3.11 2.58 0.88
H 2.54 2.27 -2.07
C -0.16 0.21 -1.37
H 2.52 0.48 -1.96

C#C[C@@H]1[C@H](C)COC[C@@H]1Sc1cccnc1, C13H15NOS:

Harmonic vibrations (cm^-1): 22, 38, 51, 89, 124, 158, 173, 180, 221, 234, 282, 303, 320, 348, 371, 389, 407, 434, 447, 505, 550, 607, 624, 632, 648, 650, 721, 744, 811, 820, 829, 899, 931, 952, 954, 978, 988, 998, 1008, 1037, 1039, 1053, 1105, 1128, 1132, 1138, 1147, 1161, 1191, 1213, 1224, 1249, 1257, 1289, 1301, 1336, 1347, 1350, 1351, 1392, 1400, 1416, 1428, 1436, 1497, 1499, 1503, 1508, 1511, 1607, 1614, 2166, 2993, 3004, 3034, 3036, 3041, 3061, 3105, 3112, 3114, 3119, 3168, 3177, 3196, 3210, 3459
Zero-point energy: 6.900 eV
Entropy at 298.15 K (vibrations below 60 cm^-1 counted as 60): 512.3 J/(mol K)
Rotational constants (GHz): 0.827, 0.319, 0.295

31
C#C[C@@H]1[C@H](C)COC[C@@H]1Sc1cccnc1
C -0.44 1.16 2.57
H -3.89 -3.19 -1.72
S -1.19 1.65 -1.20
C -2.88 -0.32 -0.26
C 2.26 -1.23 1.74
C 0.47 1.00 -0.86
C -0.00 0.67 1.56
N -2.63 -1.83 -2.60
H -2.96 0.27 0.64
H 2.61 1.50 1.53
H 1.39 2.83 -1.55
C -3.39 -2.24 -1.59
H 0.80 0.44 -1.74
C 2.88 0.93 0.63
C -3.56 -1.52 -0.41
H 1.08 2.77 0.20
H 3.94 0.68 0.70
H 1.64 -2.12 1.67
O 2.74 1.75 -0.52
C 2.04 -0.33 0.54
H -0.83 1.60 3.45
H 3.30 -1.55 1.80
H -4.19 -1.90 0.38
H 2.00 -0.72 2.67
C -2.08 0.13 -1.31
C 0.56 0.06 0.35
H -1.40 -0.33 -3.30
H -0.01 -0.85 0.14
H 2.34 -0.86 -0.37
C -2.00 -0.66 -2.46
C 1.40 2.19 -0.68

C#C[C@@H]1[C@@H](/C=N/O)CN[C@](CN)(OCc2csc(F)c2)[C@H]1NO, C14H19FN4O3S:

Harmonic vibrations (cm^-1): 16, 26, 32, 41, 68, 70, 80, 112, 124, 151, 168, 177, 195, 200, 215, 246, 258, 273, 288, 304, 318, 335, 349, 355, 375, 386, 397, 404, 422, 433, 460, 489, 495, 524, 547, 560, 568, 595, 639, 645, 653, 675, 689, 734, 739, 754, 764, 805, 837, 855, 863, 878, 889, 918, 934, 963, 966, 976, 1012, 1021, 1032, 1036, 1062, 1093, 1097, 1105, 1123, 1148, 1154, 1168, 1183, 1199, 1224, 1236, 1237, 1257, 1282, 1288, 1295, 1318, 1338, 1356, 1362, 1375, 1376, 1383, 1391, 1406, 1426, 1437, 1441, 1490, 1497, 1503, 1505, 1510, 1525, 1617, 1658, 1703, 2169, 3031, 3043, 3044, 3045, 3067, 3074, 3094, 3108, 3113, 3132, 3238, 3241, 3460, 3486, 3508, 3517, 3601, 3816, 3844
Zero-point energy: 9.096 eV
Entropy at 298.15 K (vibrations below 60 cm^-1 counted as 60): 660.6 J/(mol K)
Rotational constants (GHz): 0.470, 0.120, 0.107

42
C#C[C@@H]1[C@@H](/C=N/O)CN[C@](CN)(OCc2csc(F)c2)[C@H]1NO
N -1.21 -0.60 0.54
C -0.03 -0.28 -0.23
H -2.41 -1.32 -3.89
H 2.45 0.28 -0.88
H 1.89 -1.72 -3.39
H 2.62 2.50 0.39
H -0.13 2.63 -0.31
O 0.42 -1.44 -0.96
H 0.46 1.03 -1.86
C 2.75 1.63 3.45
H -1.83 -1.54 2.29
C -0.13 -0.29 2.78
N 2.33 0.67 0.05
N -2.28 0.46 3.59
H 0.54 -0.89 3.40
C 0.95 -1.53 -3.88
F 1.81 -0.96 -6.04
H 0.11 1.54 1.67
O -2.88 1.32 4.51
C -1.01 0.51 3.69
H -0.54 1.17 4.42
H -1.75 0.25 0.67
H 1.60 -0.98 0.95
O 2.01 2.05 -0.20
C -1.35 -1.33 -4.11
H -3.82 1.19 4.34
H -1.19 0.43 -1.84
H -0.33 -3.13 -1.74
C 1.85 1.21 2.76
C -0.52 -2.06 -1.83
S -0.80 -0.92 -5.68
C 0.83 -1.15 -5.17
H -1.51 2.54 -1.16
C -0.33 -1.63 -3.25
C -0.91 -1.22 1.83
H -0.31 -2.11 1.63
C -0.40 0.83 -1.21
N -0.91 2.02 -0.54
H 3.54 1.99 4.05
H -1.53 -1.86 -1.48
C 0.74 0.70 1.96
C 1.20 -0.00 0.68

C#C[C@@H]1[C@@H](NO)[C@@](CN)(OCc2csc(F)c2)NC[C@@H]1/C=N\O, C14H19FN4O3S:

Harmonic vibrations (cm^-1): 25, 29, 36, 47, 56, 77, 103, 112, 126, 133, 140, 170, 184, 196, 219, 246, 266, 284, 296, 310, 312, 331, 346, 353, 374, 388, 394, 414, 442, 449, 491, 508, 522, 541, 547, 562, 570, 601, 639, 654, 662, 667, 690, 720, 739, 758, 769, 815, 833, 847, 866, 868, 875, 895, 916, 921, 964, 974, 1006, 1013, 1034, 1044, 1067, 1079, 1103, 1119, 1135, 1146, 1153, 1166, 1179, 1200, 1207, 1239, 1245, 1273, 1278, 1290, 1300, 1327, 1336, 1347, 1358, 1375, 1380, 1384, 1386, 1404, 1411, 1416, 1428, 1484, 1492, 1499, 1507, 1514, 1529, 1618, 1658, 1705, 2168, 3033, 3050, 3050, 3074, 3078, 3078, 3098, 3108, 3146, 3169, 3235, 3242, 3458, 3485, 3507, 3526, 3600, 3826, 3844
Zero-point energy: 9.106 eV
Entropy at 298.15 K (vibrations below 60 cm^-1 counted as 60): 659.0 J/(mol K)
Rotational constants (GHz): 0.565, 0.115, 0.112

42
C#C[C@@H]1[C@@H](NO)[C@@](CN)(OCc2csc(F)c2)NC[C@@H]1/C=N\O
H 0.91 0.62 1.98
H 2.25 1.25 -0.69
O 0.69 0.43 -5.02
H 1.38 -1.56 2.08
N 1.60 1.43 -4.64
C 2.11 0.28 -1.16
H -1.73 0.21 -0.61
H -1.62 -1.60 -3.37
F -3.34 -1.13 5.29
H 2.50 2.17 -3.04
H 0.34 -2.98 2.05
H -0.50 4.41 -0.98
H -1.56 1.81 0.98
N 1.56 -0.66 -0.19
H 1.15 -0.54 -2.89
C -1.75 -1.63 3.56
H 0.63 0.56 -5.97
C 0.19 -0.33 0.23
C -0.35 -1.43 3.33
H -0.84 0.73 -2.90
S -0.84 -0.38 5.63
H 3.10 -0.08 -1.45
H 1.50 -1.57 -0.63
H 0.73 1.72 0.64
O -0.34 -1.46 0.91
C 0.25 -0.77 4.36
C -2.12 -1.11 4.76
H -1.54 0.62 2.11
O -2.02 -1.35 -2.53
C 0.25 0.89 1.16
C 1.82 1.40 -3.38
C -0.21 0.83 -2.01
C 0.34 -1.89 2.09
N -0.91 -1.45 -1.62
C 1.23 0.43 -2.40
C -0.41 3.39 -1.26
N -1.00 1.37 1.70
H -1.24 -2.09 -0.90
C -0.76 -0.15 -0.97
H -2.43 -2.13 2.88
H 1.29 -0.48 4.44
C -0.31 2.23 -1.59